**Reaction enthalpies from bond strengths, calculated (gas phase, 298.15 K, bond dissociation enthalpies in kJ/mol, ±2 kJ/mol)**

NCC(CN)CN + hydrogen fluoride (F) -> NCC(F)CN + methylamine (CN): ΔH 38.3 kJ/mol
  broken: C-C in NCC(CN)CN 342.0, F-H in hydrogen fluoride (F) 570.3
  formed: C-F in NCC(F)CN 486.2, C-H in methylamine (CN) 387.8

NCC(CN)c1ccc([N+](=O)[O-])cc1 + methane (C) -> ethylamine (CCN) + NCCc1ccc([N+](=O)[O-])cc1: ΔH 16.0 kJ/mol
  broken: C-C in NCC(CN)c1ccc([N+](=O)[O-])cc1 293.5, C-H in methane (C) 438.0
  formed: C-C in ethylamine (CCN) 345.1, C-H in NCCc1ccc([N+](=O)[O-])cc1 370.4